**Enthalpies of homolysis, computed (isolated molecules, 298.15 K, ±2 kJ/mol)**

**FC(F)(F)c1ccc(C2CC2c2cccs2)cc1**

| bond | radicals formed | enthalpy of homolysis (kJ/mol) |
| --- | --- | --- |
| C-F | [F] (fluorine atom) + F[C](F)c1ccc(C2CC2c2cccs2)cc1 | 498 |
| C-C | F[C](F)F + [c]1ccc(C2CC2c2cccs2)cc1 | 466 |
| C-C | FC(F)(F)c1cc[c]cc1 + [CH]1CC1c1cccs1 | 473 |
| C-C | FC(F)(F)c1ccc(C2[CH]C2)cc1 + [c]1cccs1 | 488 |
| C-H | FC(F)(F)c1[c]cc(C2CC2c2cccs2)cc1 + [H] (hydrogen atom) | 475 |
| C-H | FC(F)(F)c1c[c]c(C2CC2c2cccs2)cc1 + [H] (hydrogen atom) | 471 |
| C-H | FC(F)(F)c1ccc([C]2CC2c2cccs2)cc1 + [H] (hydrogen atom) | 405 |
| C-H | FC(F)(F)c1ccc(C2[CH]C2c2cccs2)cc1 + [H] (hydrogen atom) | 454 |
| C-H | FC(F)(F)c1ccc(C2C[C]2c2cccs2)cc1 + [H] (hydrogen atom) | 393 |
| C-H | FC(F)(F)c1ccc(C2CC2c2[c]ccs2)cc1 + [H] (hydrogen atom) | 483 |
| C-H | FC(F)(F)c1ccc(C2CC2c2c[c]cs2)cc1 + [H] (hydrogen atom) | 481 |
| C-H | FC(F)(F)c1ccc(C2CC2c2cc[c]s2)cc1 + [H] (hydrogen atom) | 491 |

**FC(F)C1CC1 (difluoromethylcyclopropane)**

| bond | radicals formed | enthalpy of homolysis (kJ/mol) |
| --- | --- | --- |
| C-F | [F] (fluorine atom) + F[CH]C1CC1 | 500 |
| C-C | F[CH]F + [CH]1CC1 | 438 |
| C-H | F[C](F)C1CC1 + [H] (hydrogen atom) | 420 |
| C-H | FC(F)[C]1CC1 + [H] (hydrogen atom) | 458 |
| C-H | FC(F)C1[CH]C1 + [H] (hydrogen atom) | 458 |

**FC(F)C1CC1CCl**

| bond | radicals formed | enthalpy of homolysis (kJ/mol) |
| --- | --- | --- |
| C-F | [F] (fluorine atom) + F[CH]C1CC1CCl | 500 |
| C-C | F[CH]F + ClCC1[CH]C1 | 437 |
| C-C | FC(F)C1[CH]C1 + [CH2]Cl | 410 |
| C-Cl | [CH2]C1CC1C(F)F + [Cl] (chlorine atom) | 344 |
| C-H | F[C](F)C1CC1CCl + [H] (hydrogen atom) | 421 |
| C-H | FC(F)[C]1CC1CCl + [H] (hydrogen atom) | 460 |
| C-H | FC(F)C1[CH]C1CCl + [H] (hydrogen atom) | 462 |
| C-H | FC(F)C1C[C]1CCl + [H] (hydrogen atom) | 448 |
| C-H | FC(F)C1CC1[CH]Cl + [H] (hydrogen atom) | 401 |

**FC(F)C1CC1[SiH3]**

| bond | radicals formed | enthalpy of homolysis (kJ/mol) |
| --- | --- | --- |
| C-F | [F] (fluorine atom) + F[CH]C1CC1[SiH3] | 497 |
| C-C | F[CH]F + [SiH3]C1[CH]C1 | 433 |
| C-Si | FC(F)C1[CH]C1 + [SiH3] | 400 |
| C-H | F[C](F)C1CC1[SiH3] + [H] (hydrogen atom) | 418 |
| C-H | FC(F)[C]1CC1[SiH3] + [H] (hydrogen atom) | 453 |
| C-H | FC(F)C1[CH]C1[SiH3] + [H] (hydrogen atom) | 454 |
| C-H | FC(F)C1C[C]1[SiH3] + [H] (hydrogen atom) | 431 |
| Si-H | FC(F)C1CC1[SiH2] + [H] (hydrogen atom) | 386 |

**FC1CC1 (fluorocyclopropane)**

| bond | radicals formed | enthalpy of homolysis (kJ/mol) |
| --- | --- | --- |
| C-F | [F] (fluorine atom) + [CH]1CC1 | 501 |
| C-H | F[C]1CC1 + [H] (hydrogen atom) | 449 |
| C-H | FC1[CH]C1 + [H] (hydrogen atom) | 454 |

**FCC1CC1c1ccc(C(F)(F)F)cc1**

| bond | radicals formed | enthalpy of homolysis (kJ/mol) |
| --- | --- | --- |
| C-F | [F] (fluorine atom) + [CH2]C1CC1c1ccc(C(F)(F)F)cc1 | 458 |
| C-C | [CH2]F + FC(F)(F)c1ccc(C2[CH]C2)cc1 | 420 |
| C-C | FCC1[CH]C1 + FC(F)(F)c1cc[c]cc1 | 475 |
| C-C | FCC1CC1c1cc[c]cc1 + F[C](F)F | 465 |
| C-F | FCC1CC1c1ccc([C](F)F)cc1 + [F] (fluorine atom) | 499 |
| C-H | F[CH]C1CC1c1ccc(C(F)(F)F)cc1 + [H] (hydrogen atom) | 410 |
| C-H | FC[C]1CC1c1ccc(C(F)(F)F)cc1 + [H] (hydrogen atom) | 451 |
| C-H | FCC1[CH]C1c1ccc(C(F)(F)F)cc1 + [H] (hydrogen atom) | 454 |
| C-H | FCC1C[C]1c1ccc(C(F)(F)F)cc1 + [H] (hydrogen atom) | 408 |
| C-H | FCC1CC1c1[c]cc(C(F)(F)F)cc1 + [H] (hydrogen atom) | 472 |
| C-H | FCC1CC1c1c[c]c(C(F)(F)F)cc1 + [H] (hydrogen atom) | 477 |

**Fc1ccc(C2CC2)cc1 ((4-fluorophenyl)cyclopropane)**

| bond | radicals formed | enthalpy of homolysis (kJ/mol) |
| --- | --- | --- |
| C-F | [F] (fluorine atom) + [c]1ccc(C2CC2)cc1 | 530 |
| C-C | Fc1cc[c]cc1 + [CH]1CC1 | 473 |
| C-H | Fc1[c]cc(C2CC2)cc1 + [H] (hydrogen atom) | 481 |
| C-H | Fc1c[c]c(C2CC2)cc1 + [H] (hydrogen atom) | 470 |
| C-H | Fc1ccc([C]2CC2)cc1 + [H] (hydrogen atom) | 409 |
| C-H | Fc1ccc(C2[CH]C2)cc1 + [H] (hydrogen atom) | 453 |

**Fc1ccc(C2CC2C2CCC2)cc1**

| bond | radicals formed | enthalpy of homolysis (kJ/mol) |
| --- | --- | --- |
| C-F | [F] (fluorine atom) + [c]1ccc(C2CC2C2CCC2)cc1 | 530 |
| C-C | Fc1cc[c]cc1 + [CH]1CC1C1CCC1 | 475 |
| C-C | Fc1ccc(C2[CH]C2)cc1 + [CH]1CCC1 | 416 |
| C-H | Fc1[c]cc(C2CC2C2CCC2)cc1 + [H] (hydrogen atom) | 481 |
| C-H | Fc1c[c]c(C2CC2C2CCC2)cc1 + [H] (hydrogen atom) | 473 |
| C-H | Fc1ccc([C]2CC2C2CCC2)cc1 + [H] (hydrogen atom) | 408 |
| C-H | Fc1ccc(C2[CH]C2C2CCC2)cc1 + [H] (hydrogen atom) | 454 |
| C-H | Fc1ccc(C2C[C]2C2CCC2)cc1 + [H] (hydrogen atom) | 442 |
| C-H | Fc1ccc(C2CC2[C]2CCC2)cc1 + [H] (hydrogen atom) | 402 |
| C-H | Fc1ccc(C2CC2C2[CH]CC2)cc1 + [H] (hydrogen atom) | 420 |
| C-H | Fc1ccc(C2CC2C2C[CH]C2)cc1 + [H] (hydrogen atom) | 421 |